Calculated reaction thermochemistry (isolated molecules, 298.15 K, from a machine-learned potential, ±3 kJ/mol):

{"reaction": "COC(=O)COC(=O)CF + ClCl (chlorine) ⇌ COC(=O)C(Cl)OC(=O)CF + Cl (hydrogen chloride)", "type": "chlorination of a saturated carbon", "delta_h_kj_per_mol": -102.3, "gibbs_energy_of_reaction_kj_per_mol": -100.0}
{"reaction": "COC(=O)COC(=O)CF + C (methane) ⇌ COC(=O)CF + COC(C)=O (methyl acetate)", "type": "exchange of groups with methane", "delta_h_kj_per_mol": 6.9, "gibbs_energy_of_reaction_kj_per_mol": -6.4}
{"reaction": "COC(=O)COC(=O)CF + O (water) ⇌ CO (methanol) + O=C(O)COC(=O)CF", "type": "hydrolysis of the C(=O)-O bond", "delta_h_kj_per_mol": 22.3, "gibbs_energy_of_reaction_kj_per_mol": 16.9}
{"reaction": "COC(=O)COC(=O)CF + ClCl (chlorine) ⇌ COC(=O)COC(=O)C(F)Cl + Cl (hydrogen chloride)", "type": "chlorination of a saturated carbon", "delta_h_kj_per_mol": -109.9, "gibbs_energy_of_reaction_kj_per_mol": -106.1}